Computed enthalpies of homolysis (gas phase, 298.15 K, some bonds left out, machine-learned potential, ±2 kJ/mol)

ON=Cc1nnsc1O:

bond: radicals formed; enthalpy of homolysis (kJ/mol)
C-C: [CH]=NO + Oc1[c]nns1; 514.2
C-O: ON=Cc1[c]snn1 + [OH]; 491.9
C-H: ON=[C]c1nnsc1O + [H]; 452.9
O-H: [O]N=Cc1nnsc1O + [H]; 369.0
O-H: [O]c1snnc1C=NO + [H]; 360.1
N-O: [OH] + [N]=Cc1nnsc1O; 272.1

ON=Cc1nnsn1:

C-C: [CH]=NO + [c]1nnsn1; 476.1
O-H: [O]N=Cc1nnsn1 + [H]; 346.5
N-O: [OH] + [N]=Cc1nnsn1; 268.0

ON=Cc1nsnc1C(CB(O)O)c1nnns1:

B-O: O[B]CC(c1nnns1)c1nsnc1C=NO + [OH]; 622.9
O-H: [O]B(O)CC(c1nnns1)c1nsnc1C=NO + [H]; 482.1
C-C: [CH]=NO + OB(O)CC(c1[c]nsn1)c1nnns1; 463.9
C-B: [CH2]C(c1nnns1)c1nsnc1C=NO + O[B]O; 444.3
C-H: ON=[C]c1nsnc1C(CB(O)O)c1nnns1 + [H]; 441.1
C-C: ON=Cc1nsnc1[CH]CB(O)O + [c]1nnns1; 409.0
C-H: ON=Cc1nsnc1C([CH]B(O)O)c1nnns1 + [H]; 406.2
C-C: ON=Cc1[c]nsn1 + OB(O)C[CH]c1nnns1; 372.2
O-H: [O]N=Cc1nsnc1C(CB(O)O)c1nnns1 + [H]; 352.5
C-H: ON=Cc1nsnc1[C](CB(O)O)c1nnns1 + [H]; 342.8
C-C: ON=Cc1nsnc1[CH]c1nnns1 + [CH2]B(O)O; 276.8
N-O: [OH] + [N]=Cc1nsnc1C(CB(O)O)c1nnns1; 255.2

ON=Cc1nsnc1O:

C-O: ON=Cc1[c]nsn1 + [OH]; 494.6
C-C: [CH]=NO + Oc1[c]nsn1; 485.6
C-H: ON=[C]c1nsnc1O + [H]; 454.4
O-H: [O]c1nsnc1C=NO + [H]; 394.5
O-H: [O]N=Cc1nsnc1O + [H]; 364.5
N-O: [OH] + [N]=Cc1nsnc1O; 273.6

ON=Cn1cc(S)nn1:

C-H: ON=Cn1[c]c(S)nn1 + [H]; 511.7
C-S: ON=Cn1c[c]nn1 + [SH]; 392.8
C-N: [CH]=NO + SC1=C[N]N=N1; 380.1
O-H: [O]N=Cn1cc(S)nn1 + [H]; 363.0
S-H: ON=Cn1cc([S])nn1 + [H]; 334.9
N-O: [OH] + [N]=Cn1cc(S)nn1; 269.3